Conformers of C=C[C@]1(/C=C\c2cc(C(=O)O)ccc2NO)NCC[C@H]1C (calculated, isolated molecules, atoms numbered as in the SMILES, hydrogens last, ±0.1 kcal/mol):

{"conformer": "1", "shape": "C1-C2-C3-C4 121°; C2-C3-C4-C5 -34°; C4-C5-C6-C7 119°; C7-C8-C9-O10 0°; C8-C9-O11-H28 180°; hydrogen bond N15-H···N17 1.94 Å", "energy_above_the_lowest_kcal_per_mol": 0.00}
{"conformer": "2", "shape": "C1-C2-C3-C4 17°; C2-C3-C4-C5 -135°; C4-C5-C6-C7 -109°; C7-C8-C9-O10 2°; C8-C9-O11-H28 180°; hydrogen bond N15-H···N17 2.23 Å", "energy_above_the_lowest_kcal_per_mol": 0.72}
{"conformer": "3", "shape": "C1-C2-C3-C4 -120°; C2-C3-C4-C5 -136°; C4-C5-C6-C7 -108°; C7-C8-C9-O10 1°; C8-C9-O11-H28 -180°; hydrogen bond N15-H···N17 2.11 Å", "energy_above_the_lowest_kcal_per_mol": 1.62}
{"conformer": "4", "shape": "C1-C2-C3-C4 127°; C2-C3-C4-C5 -106°; C4-C5-C6-C7 -109°; C7-C8-C9-O10 180°; C8-C9-O11-H28 -180°", "energy_above_the_lowest_kcal_per_mol": 1.79}
{"conformer": "5", "shape": "C1-C2-C3-C4 -110°; C2-C3-C4-C5 -123°; C4-C5-C6-C7 -116°; C7-C8-C9-O10 -179°; C8-C9-O11-H28 -180°; hydrogen bond N15-H···N17 2.06 Å", "energy_above_the_lowest_kcal_per_mol": 2.81}